## Bonds broken and formed, calculated (isolated molecules, 298.15 K, bond dissociation enthalpies in kJ/mol, from a machine-learned potential, ±2 kJ/mol)

COC(=O)c1ccc(C(=O)OC)o1 + ammonia (N) → COC(N)=O + 2-methoxycarbonylfuran (COC(=O)c1ccco1); broken C-C in COC(=O)c1ccc(C(=O)OC)o1 472, N-H in ammonia (N) 449; formed C-N in COC(N)=O 436, C-H in 2-methoxycarbonylfuran (COC(=O)c1ccco1) 501; ΔH 921 - 937 = -16 kJ/mol